**Calculated conformers (gas phase, atoms numbered as in the SMILES, hydrogens last, ±0.004 eV)**

C=C[C@H](O)/C=C\C(=O)CF:

| conformer | shape | relative energy (eV) |
| --- | --- | --- |
| 1 | C1-C2-C3-O4 -1°; C2-C3-O4-H15 166°; C2-C3-C5-C6 -168°; C5-C6-C7-O8 -16°; C6-C7-C9-F10 -3°; hydrogen bond O4-H···O8 1.96 Å | 0.000 |
| 2 | C1-C2-C3-O4 10°; C2-C3-O4-H15 59°; C2-C3-C5-C6 -85°; C5-C6-C7-O8 13°; C6-C7-C9-F10 -1° | 0.005 |
| 3 | C1-C2-C3-O4 -128°; C2-C3-O4-H15 168°; C2-C3-C5-C6 -166°; C5-C6-C7-O8 -19°; C6-C7-C9-F10 -4°; hydrogen bond O4-H···O8 2.02 Å | 0.015 |
| 4 | C1-C2-C3-O4 -125°; C2-C3-O4-H15 56°; C2-C3-C5-C6 -89°; C5-C6-C7-O8 7°; C6-C7-C9-F10 0° | 0.024 |

C=C[C@H](O)/C=C/C(=O)F:

| conformer | shape | relative energy (eV) |
| --- | --- | --- |
| 1 | C1-C2-C3-O4 -122°; C2-C3-O4-H14 54°; C2-C3-C5-C6 117°; C5-C6-C7-O8 -179° | 0.000 |
| 2 | C1-C2-C3-O4 8°; C2-C3-O4-H14 58°; C2-C3-C5-C6 124°; C5-C6-C7-O8 -2° | 0.035 |
| 3 | C1-C2-C3-O4 115°; C2-C3-O4-H14 -45°; C2-C3-C5-C6 124°; C5-C6-C7-O8 -180° | 0.041 |
| 4 | C1-C2-C3-O4 -7°; C2-C3-O4-H14 -54°; C2-C3-C5-C6 130°; C5-C6-C7-O8 179° | 0.043 |
| 5 | C1-C2-C3-O4 11°; C2-C3-O4-H14 54°; C2-C3-C5-C6 -105°; C5-C6-C7-O8 -180° | 0.067 |

C=C[C@H](O)/C=C\C(=O)[S@@](C)=O:

| conformer | shape | relative energy (eV) |
| --- | --- | --- |
| 1 | C1-C2-C3-O4 -130°; C2-C3-O4-H16 172°; C2-C3-C5-C6 107°; C5-C6-C7-O8 -111°; C6-C7-S9-C10 -149°; hydrogen bond O4-H···O11 1.75 Å | 0.000 |
| 2 | C1-C2-C3-O4 -130°; C2-C3-O4-H16 171°; C2-C3-C5-C6 -129°; C5-C6-C7-O8 139°; C6-C7-S9-C10 -127°; hydrogen bond O4-H···O11 1.91 Å | 0.067 |
| 3 | C1-C2-C3-O4 10°; C2-C3-O4-H16 61°; C2-C3-C5-C6 -85°; C5-C6-C7-O8 12°; C6-C7-S9-C10 -121° | 0.081 |
| 4 | C1-C2-C3-O4 -125°; C2-C3-O4-H16 56°; C2-C3-C5-C6 -86°; C5-C6-C7-O8 3°; C6-C7-S9-C10 -119° | 0.087 |

C=C[C@H](O)/C=C/C(=O)c1ccc(OC)cc1:

| conformer | shape | relative energy (eV) |
| --- | --- | --- |
| 1 | C1-C2-C3-O4 -120°; C2-C3-O4-H21 52°; C2-C3-C5-C6 117°; C5-C6-C7-O8 -10°; C6-C7-C9-C10 -11° | 0.000 |
| 2 | C1-C2-C3-O4 8°; C2-C3-O4-H21 58°; C2-C3-C5-C6 124°; C5-C6-C7-O8 8°; C6-C7-C9-C10 11° | 0.030 |
| 3 | C1-C2-C3-O4 7°; C2-C3-O4-H21 59°; C2-C3-C5-C6 124°; C5-C6-C7-O8 8°; C6-C7-C9-C10 -169° | 0.032 |
| 4 | C1-C2-C3-O4 4°; C2-C3-O4-H21 -175°; C2-C3-C5-C6 -114°; C5-C6-C7-O8 12°; C6-C7-C9-C10 -169° | 0.055 |
| 5 | C1-C2-C3-O4 3°; C2-C3-O4-H21 -174°; C2-C3-C5-C6 -114°; C5-C6-C7-O8 12°; C6-C7-C9-C10 -169° | 0.055 |

C=C[C@H](O)/C=C\C(=O)c1ccc(OC)cc1:

| conformer | shape | relative energy (eV) |
| --- | --- | --- |
| 1 | C1-C2-C3-O4 -130°; C2-C3-O4-H21 171°; C2-C3-C5-C6 -161°; C5-C6-C7-O8 -29°; C6-C7-C9-C10 -15°; hydrogen bond O4-H···O8 2.00 Å | 0.000 |
| 2 | C1-C2-C3-O4 -129°; C2-C3-O4-H21 172°; C2-C3-C5-C6 -163°; C5-C6-C7-O8 -27°; C6-C7-C9-C10 169°; hydrogen bond O4-H···O8 2.00 Å | 0.000 |
| 3 | C1-C2-C3-O4 -128°; C2-C3-O4-H21 172°; C2-C3-C5-C6 -163°; C5-C6-C7-O8 -27°; C6-C7-C9-C10 -13°; hydrogen bond O4-H···O8 1.99 Å | 0.000 |
| 4 | C1-C2-C3-O4 2°; C2-C3-O4-H21 -70°; C2-C3-C5-C6 67°; C5-C6-C7-O8 28°; C6-C7-C9-C10 -167°; hydrogen bond O4-H···O8 1.81 Å | 0.040 |
| 5 | C1-C2-C3-O4 -123°; C2-C3-O4-H21 -64°; C2-C3-C5-C6 95°; C5-C6-C7-O8 -21°; C6-C7-C9-C10 165°; hydrogen bond O4-H···O8 1.83 Å | 0.040 |

C=CCC(=O)/C=C/[C@H](O)C(=O)OC:

| conformer | shape | relative energy (eV) |
| --- | --- | --- |
| 1 | C1-C2-C3-C4 129°; C2-C3-C4-O5 5°; C3-C4-C6-C7 -180°; C6-C7-C8-O9 4°; C7-C8-O9-H22 -119°; hydrogen bond O9-H···O11 2.04 Å | 0.000 |
| 2 | C1-C2-C3-C4 -115°; C2-C3-C4-O5 -108°; C3-C4-C6-C7 180°; C6-C7-C8-O9 4°; C7-C8-O9-H22 -118°; hydrogen bond O9-H···O11 2.04 Å | 0.000 |
| 3 | C1-C2-C3-C4 14°; C2-C3-C4-O5 -108°; C3-C4-C6-C7 -180°; C6-C7-C8-O9 5°; C7-C8-O9-H22 -119°; hydrogen bond O9-H···O11 2.04 Å | 0.033 |
| 4 | C1-C2-C3-C4 -124°; C2-C3-C4-O5 -95°; C3-C4-C6-C7 -1°; C6-C7-C8-O9 -130°; C7-C8-O9-H22 -117°; hydrogen bond O9-H···O11 2.04 Å | 0.054 |
| 5 | C1-C2-C3-C4 -127°; C2-C3-C4-O5 -3°; C3-C4-C6-C7 -1°; C6-C7-C8-O9 -129°; C7-C8-O9-H22 -118°; hydrogen bond O9-H···O11 2.04 Å | 0.061 |